## Calculated reaction enthalpies from bond strengths (gas phase, 298.15 K, bond dissociation enthalpies in kJ/mol, ±2 kJ/mol)

CC(C)(C)CC=CCC(=O)O + methane (C) → ethane (CC) + CC(C)CC=CCC(=O)O; broken C-C in CC(C)(C)CC=CCC(=O)O 366.5, C-H in methane (C) 438.0; formed C-C in ethane (CC) 376.5, C-H in CC(C)CC=CCC(=O)O 407.3; ΔH 804.5 - 783.8 = 20.7 kJ/mol

CC(C)(C)CC=CCF + hydrogen bromide (Br) → CC(C)(C)CBr + C=CCF; broken C-C in CC(C)(C)CC=CCF 427.7, Br-H in hydrogen bromide (Br) 364.7; formed C-Br in CC(C)(C)CBr 302.6, C-H in C=CCF 467.2; ΔH 792.4 - 769.8 = 22.6 kJ/mol